## Electron affinities of radicals, calculated (isolated molecules, 298.15 K, ±0.5 kcal/mol)

radical: anion | electron affinity (kcal/mol)
CP(C)[C]1CC1=O: CP(C)[C-]1CC1=O | 49.1
OC([S])Cc1ccccc1: OC([S-])Cc1ccccc1 | 59.7
CN(C)c1cccc([N]CC#N)c1: CN(C)c1cccc([N-]CC#N)c1 | 50.2
CN(C)c1cccc(N[CH]C#N)c1: CN(C)c1cccc(N[CH-]C#N)c1 | 31.8